## Electron affinities of radicals (calculated, isolated molecules, 298.15 K, from a machine-learned potential, ±3 kJ/mol)

radical,anion,electron affinity (kJ/mol)
Nc1ccc(C2CC[C](C3CCC3)C2=O)cc1,Nc1ccc(C2CC[C-](C3CCC3)C2=O)cc1,175
Nc1ccc([C]2CCC(C3CCC3)C2=O)cc1,Nc1ccc([C-]2CCC(C3CCC3)C2=O)cc1,176
[NH]c1ccc(C2CCC(C3CCC3)C2=O)cc1,[NH-]c1ccc(C2CCC(C3CCC3)C2=O)cc1,179